**Calculated enthalpies of isomers (isolated molecules, 298.15 K, ±0.9 kJ/mol)**

C9H12O3

isomer,relative enthalpy (kJ/mol)
C=CO[C@H](/C=C\C(=O)O)C1CC1,4.5
C=CO[C@H](/C=C/C(=O)O)C1CC1,0.0

C9H16O2

isomer,relative enthalpy (kJ/mol)
CC(=O)C[C@@H]1CC[C@H](O)CC1,1.0
CC(=O)C[C@@H]1CC[C@@H](O)CC1,0.0

C4H5F2N3

isomer,relative enthalpy (kJ/mol)
Cc1nncn1C(F)F,45.2
Nc1cc(C(F)F)[nH]n1,41.7
Nc1cnc(C(F)F)[nH]1,0.0